A molecule relaxed and distorted: calculated positions (Å); atoms in the order of the SMILES, hydrogens last

C=CC(=C)/C=C/C1CC1

Relaxed:
21
positions
C 0.573 3.171 0.525
C -0.683 2.783 0.276
C -1.097 1.412 -0.031
C -2.369 1.162 -0.385
C -0.101 0.332 0.078
C 0.015 -0.666 -0.803
C 0.949 -1.807 -0.689
C 0.500 -3.057 0.033
C 1.573 -2.184 0.621
H 1.398 2.473 0.509
H 0.800 4.204 0.742
H -1.476 3.522 0.285
H -3.085 1.966 -0.481
H -2.712 0.155 -0.574
H 0.577 0.376 0.923
H -0.628 -0.661 -1.678
H 1.551 -1.988 -1.569
H 0.785 -4.012 -0.381
H -0.472 -3.024 0.500
H 2.588 -2.550 0.605
H 1.314 -1.603 1.492

0.553 eV higher:
21
positions
C 0.573 3.171 0.525
C -0.683 2.783 0.276
C -1.097 1.412 -0.031
C -2.369 1.162 -0.385
C -0.101 0.332 0.078
C 0.015 -0.666 -0.803
C 0.949 -1.807 -0.689
C 0.500 -3.057 0.033
C 1.573 -2.184 0.621
H 1.563 2.333 0.506
H 0.800 4.204 0.742
H -1.476 3.522 0.285
H -3.085 1.966 -0.481
H -2.712 0.155 -0.574
H 0.577 0.376 0.923
H -0.628 -0.661 -1.678
H 1.551 -1.988 -1.569
H 0.785 -4.012 -0.381
H -0.472 -3.024 0.500
H 2.588 -2.550 0.605
H 1.314 -1.603 1.492